## Bonds broken and formed (calculated, gas phase, 298.15 K, bond dissociation enthalpies in kJ/mol, ±2 kJ/mol)

NC(=O)N1CCOC(O)C1 + C -> CN + O=CN1CCOC(O)C1: ΔH 92 kJ/mol
  broken: N-C in NC(=O)N1CCOC(O)C1 404, C-H in C 438
  formed: N-C in CN 352, C-H in O=CN1CCOC(O)C1 398

O=[N+]([O-])c1ncccc1C1CC1 + C -> Cc1ccc(C2CC2)c([N+](=O)[O-])n1 + [H][H]: ΔH 32 kJ/mol
  broken: C-H in O=[N+]([O-])c1ncccc1C1CC1 458, C-H in C 438
  formed: C-C in Cc1ccc(C2CC2)c([N+](=O)[O-])n1 429, H-H in [H][H] 435

C=CC(F)N=C=O + C -> C=CC + O=C=NCF: ΔH 23 kJ/mol
  broken: C-C in C=CC(F)N=C=O 407, C-H in C 438
  formed: C-C in C=CC 423, C-H in O=C=NCF 399